Enthalpies of homolysis of C(=CC1CC1Oc1ccccc1)C1CC1 (computed, gas phase, 298.15 K, some bonds left out, ±0.6 kcal/mol)

{"bond": "C-H", "radicals_formed": "[c]1ccccc1OC1CC1C=CC1CC1 + [H] (hydrogen atom)", "enthalpy_of_homolysis_kcal_per_mol": 114.6}
{"bond": "C-H", "radicals_formed": "[c]1ccc(OC2CC2C=CC2CC2)cc1 + [H] (hydrogen atom)", "enthalpy_of_homolysis_kcal_per_mol": 113.5}
{"bond": "C-H", "radicals_formed": "[c]1cccc(OC2CC2C=CC2CC2)c1 + [H] (hydrogen atom)", "enthalpy_of_homolysis_kcal_per_mol": 112.5}
{"bond": "C-C", "radicals_formed": "[CH]=CC1CC1 + [CH]1CC1Oc1ccccc1", "enthalpy_of_homolysis_kcal_per_mol": 112.1}
{"bond": "C-C", "radicals_formed": "[CH]=CC1CC1Oc1ccccc1 + [CH]1CC1", "enthalpy_of_homolysis_kcal_per_mol": 111.7}
{"bond": "C-H", "radicals_formed": "[CH]1C(C=CC2CC2)C1Oc1ccccc1 + [H] (hydrogen atom)", "enthalpy_of_homolysis_kcal_per_mol": 109.5}
{"bond": "C-H", "radicals_formed": "[C](=CC1CC1)C1CC1Oc1ccccc1 + [H] (hydrogen atom)", "enthalpy_of_homolysis_kcal_per_mol": 108.7}
{"bond": "C-H", "radicals_formed": "[CH]1CC1C=CC1CC1Oc1ccccc1 + [H] (hydrogen atom)", "enthalpy_of_homolysis_kcal_per_mol": 108.4}
{"bond": "C-H", "radicals_formed": "[C](=CC1CC1Oc1ccccc1)C1CC1 + [H] (hydrogen atom)", "enthalpy_of_homolysis_kcal_per_mol": 108.0}
{"bond": "C-H", "radicals_formed": "C(=CC1C[C]1Oc1ccccc1)C1CC1 + [H] (hydrogen atom)", "enthalpy_of_homolysis_kcal_per_mol": 104.1}
{"bond": "C-H", "radicals_formed": "C(=CC1CC1)[C]1CC1Oc1ccccc1 + [H] (hydrogen atom)", "enthalpy_of_homolysis_kcal_per_mol": 95.6}
{"bond": "C-H", "radicals_formed": "C(=CC1CC1Oc1ccccc1)[C]1CC1 + [H] (hydrogen atom)", "enthalpy_of_homolysis_kcal_per_mol": 93.8}
{"bond": "C-O", "radicals_formed": "[CH]1CC1C=CC1CC1 + [O]c1ccccc1 (phenoxy radical)", "enthalpy_of_homolysis_kcal_per_mol": 77.8}